Computed reaction enthalpies from bond strengths (isolated molecules, 298.15 K, bond dissociation enthalpies in kcal/mol, ±0.6 kcal/mol)

CC(=O)CNC(=O)C(N)C(C)=O + Cl -> CCl + CC(=O)CNC(=O)C(N)C=O: ΔH 14.6 kcal/mol
  broken: C-C in CC(=O)CNC(=O)C(N)C(C)=O 88.3, Cl-H in Cl 103.0
  formed: C-Cl in CCl 83.6, C-H in CC(=O)CNC(=O)C(N)C=O 93.1